## Bond dissociation enthalpy by substituent, computed (isolated molecules, 298.15 K, from a machine-learned potential, ±2 kJ/mol)

| substituent | molecule | product | bond dissociation enthalpy (kJ/mol) |
| --- | --- | --- | --- |
| acetyl | CC(=O)CN(C)C(=O)CS(C)(=O)=O | [CH2]C(C)=O + C[N]C(=O)CS(C)(=O)=O | 360 |
| carboxy | CN(CC(=O)O)C(=O)CS(C)(=O)=O | C[N]C(=O)CS(C)(=O)=O + [CH2]C(=O)O | 361 |
| amino | CN(CN)C(=O)CS(C)(=O)=O | C[N]C(=O)CS(C)(=O)=O + [CH2]N | 369 |
| methoxy | COCN(C)C(=O)CS(C)(=O)=O | [CH2]OC + C[N]C(=O)CS(C)(=O)=O | 382 |
| ethyl | CCCN(C)C(=O)CS(C)(=O)=O | [CH2]CC + C[N]C(=O)CS(C)(=O)=O | 385 |

| substituent | molecule | product | bond dissociation enthalpy (kJ/mol) |
| --- | --- | --- | --- |
| tert-butyl | CC(C)(C)c1cccc(NC(=O)CO)c1 | CC(C)(C)c1cccc([N]C(=O)CO)c1 + [H] | 400 |
| chloro | O=C(CO)Nc1cccc(Cl)c1 | O=C(CO)[N]c1cccc(Cl)c1 + [H] | 406 |
| bromo | O=C(CO)Nc1cccc(Br)c1 | O=C(CO)[N]c1cccc(Br)c1 + [H] | 406 |
| cyano | N#Cc1cccc(NC(=O)CO)c1 | N#Cc1cccc([N]C(=O)CO)c1 + [H] | 413 |
| nitro | O=C(CO)Nc1cccc([N+](=O)[O-])c1 | O=C(CO)[N]c1cccc([N+](=O)[O-])c1 + [H] | 414 |

| substituent | molecule | product | bond dissociation enthalpy (kJ/mol) |
| --- | --- | --- | --- |
| mercapto | OC(S)CF | O[CH]S + [CH2]F | 356 |
| methoxymethyl | COCC(O)CF | COC[CH]O + [CH2]F | 369 |
| cyclobutyl | OC(CF)C1CCC1 | O[CH]C1CCC1 + [CH2]F | 371 |
| methyl | CC(O)CF | C[CH]O + [CH2]F | 375 |
| methoxy | COC(O)CF | CO[CH]O + [CH2]F | 376 |